A distorted molecule, calculated positions (Å) and forces (eV/Å, ±0.009). Atoms in the order of the SMILES, hydrogens last

C=CC/C=C/O[C@@H](C=C)S(C)(=O)=O

Energy above the relaxed shape: 0.230 eV

27
positions, forces
C 1.631 2.124 -2.504 -0.102 -0.199 0.057
C 1.611 1.109 -3.366 0.296 -0.761 -0.281
C 1.196 -0.343 -3.086 -3.644 3.500 2.466
C 1.064 -0.579 -1.583 0.489 -0.316 -0.676
C -0.089 -0.731 -0.945 0.016 0.011 -0.195
O -0.119 -1.036 0.398 0.027 0.064 -0.007
C -1.337 -0.830 1.047 -0.015 0.035 -0.002
C -1.439 -1.666 2.280 0.004 0.002 0.003
C -0.490 -2.512 2.673 0.005 -0.005 -0.011
S -1.529 0.934 1.454 -0.050 0.003 0.023
C -0.120 1.279 2.456 0.026 -0.029 0.002
O -1.398 1.668 0.229 -0.003 -0.009 0.011
O -2.719 1.057 2.248 0.032 0.004 -0.023
H 1.294 2.003 -1.483 0.030 0.003 0.023
H 1.967 3.104 -2.810 -0.066 0.005 -0.036
H 1.935 1.276 -4.388 0.028 0.120 -0.026
H 1.818 -0.998 -3.528 2.141 -2.230 -1.489
H 0.164 -0.447 -3.511 0.840 -0.178 0.053
H 1.988 -0.638 -1.021 -0.027 -0.004 0.098
H -1.055 -0.642 -1.427 -0.011 -0.043 0.000
H -2.192 -1.006 0.382 0.006 0.002 0.001
H -2.349 -1.529 2.847 0.000 -0.002 0.003
H -0.618 -3.096 3.572 0.000 -0.001 0.005
H 0.416 -2.642 2.100 -0.007 0.002 0.005
H 0.775 1.035 1.890 -0.017 0.008 0.014
H -0.182 0.703 3.375 0.001 0.008 -0.020
H -0.167 2.345 2.662 0.003 0.011 0.003